## Torsional energies, calculated (gas phase, the rest relaxed at each angle, atoms numbered as in the SMILES, hydrogens last, from a machine-learned potential, ±0.1 kcal/mol)

### C#CC/C=C/C=C=O

C2-C3-C4-C5 angle (degrees)  torsional energy (kcal/mol)
-150                         1.5
-120                         0.7
-90                          1.7
-60                          2.7
-30                          1.1
0                            0.0
30                           1.1
60                           2.7
90                           1.7
120                          0.7
150                          1.5
180                          2.5

### FC/C=C/C(F)F

F1-C2-C3-C4 angle (degrees)  torsional energy (kcal/mol)
-150                         1.4
-120                         0.8
-90                          1.9
-60                          3.0
-30                          1.3
0                            0.0
30                           1.3
60                           3.0
90                           1.9
120                          0.8
150                          1.4
180                          2.6

### NC(=O)[C@@H]1C=CC=CC1=O

N1-C2-C4-C5 angle (degrees)  torsional energy (kcal/mol)
-150                         2.2
-120                         4.6
-90                          5.5
-60                          6.7
-30                          7.2
0                            6.3
30                           5.5
60                           5.0
90                           3.3
120                          1.2
150                          0.2
180                          0.1

### CN(C)[C@@H]1CCC(=O)N1

C1-N2-C4-C5 angle (degrees)  torsional energy (kcal/mol)
-150                         0.8
-120                         4.7
-90                          2.9
-60                          0.9
-30                          3.5
0                            5.0
30                           1.5
60                           0.0
90                           4.3
120                          9.2
150                          5.0
180                          0.5

### O=CCC(=O)Br

O1-C2-C3-C4 angle (degrees)  torsional energy (kcal/mol)
-150                         0.1
-120                         0.2
-90                          1.1
-60                          2.1
-30                          1.9
0                            0.6
30                           1.9
60                           2.1
90                           1.1
120                          0.2
150                          0.1
180                          0.3

### C=Cc1cccc(SC)c1

C6-C7-S8-C9 angle (degrees)  torsional energy (kcal/mol)
-150                         0.6
-120                         1.0
-90                          1.1
-60                          1.1
-30                          0.5
0                            0.0
30                           0.5
60                           1.1
90                           1.1
120                          1.0
150                          0.6
180                          0.1